Conformers of COC/C=N/COC(C)=O (computed, isolated molecules, atoms numbered as in the SMILES, hydrogens last, machine-learned potential, ±0.1 kcal/mol):

conformer: shape | relative energy (kcal/mol)
1: C1-O2-C3-C4 -67°; O2-C3-C4-N5 134°; C4-N5-C6-O7 128°; N5-C6-O7-C8 -76°; C6-O7-C8-C9 177° | 0.00
2: C1-O2-C3-C4 -68°; O2-C3-C4-N5 137°; C4-N5-C6-O7 128°; N5-C6-O7-C8 -75°; C6-O7-C8-C9 175° | 0.00
3: C1-O2-C3-C4 72°; O2-C3-C4-N5 -133°; C4-N5-C6-O7 124°; N5-C6-O7-C8 -79°; C6-O7-C8-C9 177° | 0.98
4: C1-O2-C3-C4 -178°; O2-C3-C4-N5 -147°; C4-N5-C6-O7 -127°; N5-C6-O7-C8 81°; C6-O7-C8-C9 -176° | 1.17
5: C1-O2-C3-C4 74°; O2-C3-C4-N5 -1°; C4-N5-C6-O7 123°; N5-C6-O7-C8 -78°; C6-O7-C8-C9 176° | 1.61